Computed enthalpies of isomers (isolated molecules, 298.15 K)

**C15H15N3S2 (±0.9 kcal/mol)**

| isomer | ΔH relative to the lowest isomer listed (kcal/mol) |
| --- | --- |
| NC[C@@H]1CSCS[C@H]1C#Cc1ncc2ccccc2n1 | 36.4 |
| C(=N\[C@@H]1CCCc2c1ccc1c2SCC1)/c1ncsn1 | 0.0 |

**C5H8F3NOS (±0.2 kcal/mol)**

| isomer | ΔH relative to the lowest isomer listed (kcal/mol) |
| --- | --- |
| C/N=C(/C[S@@](C)=O)C(F)(F)F | 1.4 |
| C/N=C(\C[S@@](C)=O)C(F)(F)F | 0.0 |